**Geometry, computed (isolated molecules, Å, at the energy minimum)**

22
C9H10BrNO
O -0.372 1.695 0.991
C -0.431 -0.598 0.460
H -1.225 -0.113 2.380
H -0.210 0.866 -1.954
N 1.854 3.050 -0.385
H -1.775 -2.476 2.943
H 0.304 -1.392 -1.412
C -1.017 -0.914 1.686
Br -0.079 -4.296 -1.372
H -0.140 3.237 -1.156
H 2.184 3.980 -0.599
C -1.045 -3.249 1.084
C 0.484 1.190 -1.174
C -1.321 -2.231 1.993
C 0.785 2.671 -1.305
H 1.404 0.616 -1.304
H 1.483 3.077 0.556
H -1.277 -4.278 1.314
C -0.151 -1.611 -0.458
C -0.461 -2.924 -0.132
H 1.129 2.862 -2.321
C -0.123 0.838 0.165

Structure: NCCC(=O)c1cccc(Br)c1

46
C17H22N2O5
H -2.364 -4.841 1.228
C -4.246 -4.428 0.227
H 3.966 1.230 -1.710
C 3.063 3.805 0.192
C 4.128 2.779 0.550
C -6.314 -3.238 1.230
O -2.430 -2.919 0.477
H -4.953 -2.418 -0.296
C 1.448 2.301 -1.061
H 1.767 4.327 -1.425
C -1.473 -2.331 1.213
O -0.361 0.284 -1.083
H 3.677 1.829 0.821
C 2.383 3.470 -1.135
C 0.408 0.565 0.024
H -7.314 -3.070 -0.752
H -3.423 -3.726 2.099
C -1.122 -0.787 -0.767
H 3.920 4.192 -2.454
H 0.588 -0.342 1.994
H 2.909 2.947 -3.169
C -5.293 -3.351 0.134
C -3.086 -4.033 1.111
C 4.452 2.200 -1.848
H -6.943 -4.778 -0.244
H 2.323 3.856 0.989
O 5.325 4.348 1.799
H -4.695 -5.331 0.647
C -6.719 -3.726 -0.136
H 5.891 1.856 -0.264
N 4.843 3.224 1.795
H -6.268 -3.967 2.026
C -0.861 -1.203 0.501
H 0.905 2.063 -1.978
O 4.917 2.428 2.719
H -6.636 -2.255 1.534
N 1.290 1.619 0.008
H -3.872 -4.688 -0.766
C 5.156 2.605 -0.558
C 0.138 -0.319 1.018
C 3.416 3.245 -2.250
H 5.186 2.077 -2.644
H -1.794 -1.145 -1.525
H 3.545 4.779 0.106
O -1.157 -2.685 2.321
H 5.680 3.553 -0.701

Structure: O=C(OCCC1CC1)c1coc(/N=C/[C@@H]2CCC[C@@H]([N+](=O)[O-])C2)c1

19
C6H11FO
O -1.085 -1.738 1.665
C 1.028 0.466 1.062
H -1.595 -0.393 -1.004
H -0.076 -1.238 -0.785
H -0.354 1.578 -2.014
H 1.600 -0.734 -2.466
C 0.087 0.597 -1.857
H 1.106 0.976 2.022
C -0.410 0.379 0.602
H -0.144 -1.892 1.779
C -1.287 -0.339 1.625
F 1.555 -0.820 1.248
H 1.546 0.889 -3.350
H -1.130 0.105 2.615
H 1.658 0.962 0.327
H -2.335 -0.200 1.363
C 1.134 0.235 -2.596
H -0.765 1.416 0.554
C -0.533 -0.250 -0.791

Structure: C=CC[C@@H](CO)CF

23
C9H12O2
H -1.593 0.808 -2.745
H -1.727 0.444 -0.332
C 1.097 0.774 -0.676
C -0.414 0.170 3.268
H 0.277 -1.543 4.407
O -0.161 -0.667 -3.017
H -1.652 -1.189 -1.017
H 0.181 -0.275 -3.822
C -0.736 0.372 -2.226
C 0.144 -1.047 3.462
H -0.836 0.904 3.929
C 0.147 -0.559 1.277
C -1.109 -0.254 -0.898
H 0.702 -1.356 -0.563
C 0.248 -0.437 -0.197
C 0.306 1.415 -1.833
H 0.983 -2.457 1.912
H -0.207 2.315 -1.494
O -0.423 0.488 1.944
H 1.244 1.484 0.135
C 0.511 -1.523 2.160
H 2.080 0.437 -0.997
H 0.936 1.696 -2.677

Structure: O[C@@H]1CC[C@@H](c2ccco2)C1

11
C4H5NO
C 0.015 -0.179 -0.801
C 0.880 -0.648 0.324
H -1.375 1.187 -1.617
N -0.949 2.444 1.307
C -0.771 0.903 -0.767
O 0.611 -2.004 0.645
C -0.862 1.752 0.382
H 1.924 -0.622 0.015
H 0.027 -0.784 -1.699
H -0.272 -2.052 1.017
H 0.770 0.002 1.194

Structure: N#C/C=C\CO

27
C8H15NO3
H -0.033 3.177 0.278
H -2.602 -0.023 -1.064
O -0.308 -0.822 -0.609
C -2.532 0.917 -0.523
H -1.731 3.431 -0.102
C 2.074 -0.428 0.903
H -0.060 -2.216 0.886
O 0.318 -4.174 -0.472
H -0.704 1.549 -1.445
O -0.156 -2.875 -2.147
C -1.090 1.401 -0.433
H 2.342 -2.544 0.460
C -0.210 0.346 0.219
H 3.132 -0.170 0.934
H 1.628 1.057 -0.603
N 0.136 -3.079 -0.987
H 1.330 1.590 1.053
C 1.250 0.742 0.373
C 1.860 -1.664 0.038
H -3.150 1.656 -1.032
H 1.770 -0.650 1.929
C -1.021 2.723 0.323
H 2.247 -1.498 -0.969
H -2.945 0.771 0.477
H -1.284 2.583 1.374
H -0.623 0.101 1.210
C 0.366 -1.903 -0.071

Structure: CC(C)[C@@H]1CCC[C@H]([N+](=O)[O-])O1